## Tautomeric equilibria, computed (isolated molecules, 298.15 K, from a machine-learned potential, ±1.7 kJ/mol)

tautomer A: tautomer B; ΔH (A to B) (kJ/mol); ΔG (A to B) (kJ/mol)
- O=CC(O)OCC(F)F: O=C(CO)OCC(F)F; -73; -74
- OC=C(O)OCC(F)F: O=C(CO)OCC(F)F; -115; -114